Enthalpies of isomers (computed, isolated molecules, 298.15 K)

C11H14O2 (±0.2 kcal/mol)

isomer	enthalpy above the lowest of these (kcal/mol)
OC[C@H](O)/C=C/Cc1ccccc1	0.0
OC[C@H](O)/C=C\Cc1ccccc1	1.7

C19H20N2O3 (±0.3 kcal/mol)

isomer	enthalpy above the lowest of these (kcal/mol)
CCN(C(=O)c1cccc(/C=N/O)c1)c1ccc(OC)c2c1CC2	0.0
CCN(C(=O)c1cccc(/C=N\O)c1)c1ccc(OC)c2c1CC2	3.2

C12H17NO (±0.6 kcal/mol)

isomer	enthalpy above the lowest of these (kcal/mol)
Cc1ccc(C(=O)C(C)(C)C)c(N)c1	0.0
C[C@H](c1ccccn1)[C@@H]1CCC[C@@H]1O	7.6
NC[C@H]1CCc2cccc(CCO)c21	8.8
CC(C)(C)/C=C/c1c(N)cccc1O	11.2
c1ccc(OC2CCCCCC2)nc1	12.9
O[C@H](c1ccccc1)[C@H]1CCCNC1	13.2
C[C@H](c1ccccc1)[C@H]1CCOCN1	17.3
c1ccc(OC[C@H]2CCCCN2)cc1	20.5
c1cncc(OC2CCCCCC2)c1	21.7
COc1cccc(C[C@H]2CCCN2)c1	24.1
COCN(C)c1ccc2c(c1)CCC2	26.5
C#C[C@]12C[C@H]1CCCC[C@@H]2NC(C)=O	51.5